**Conformers of COC[C@H]1CN1c1ccc(Cl)cc1 (computed, gas phase, atoms numbered as in the SMILES, hydrogens last, machine-learned potential, ±0.4 kJ/mol)**

conformer	shape	relative energy (kJ/mol)
1	C1-O2-C3-C4 177°; O2-C3-C4-C5 -155°; C5-N6-C7-C8 -131°	0.0
2	C1-O2-C3-C4 80°; O2-C3-C4-C5 -155°; C5-N6-C7-C8 -120°	1.7
3	C1-O2-C3-C4 180°; O2-C3-C4-C5 88°; C5-N6-C7-C8 -127°	3.2
4	C1-O2-C3-C4 176°; O2-C3-C4-C5 -159°; C5-N6-C7-C8 -45°	4.7
5	C1-O2-C3-C4 -78°; O2-C3-C4-C5 -150°; C5-N6-C7-C8 -132°	6.4